Calculated enthalpies of homolysis (gas phase, 298.15 K, some bonds left out, ±0.02 eV)

CC(=O)CSSCC1CCC1

| bond | radicals formed | enthalpy of homolysis (eV) |
| --- | --- | --- |
| C-C | methyl radical, [CH3] + O=[C]CSSCC1CCC1 | 3.744 |
| C-C | acetyl radical, C[C]=O + [CH2]SSCC1CCC1 | 3.374 |
| C-S | [CH2]C(C)=O + [S]SCC1CCC1 | 2.312 |
| S-S | CC(=O)C[S] + [S]CC1CCC1 | 2.923 |
| C-S | CC(=O)CS[S] + [CH2]C1CCC1 | 2.653 |
| C-C | [CH2]SSCC(C)=O + [CH]1CCC1 | 3.774 |
| C-H | [CH2]C(=O)CSSCC1CCC1 + hydrogen atom, [H] | 4.206 |
| C-H | CC(=O)[CH]SSCC1CCC1 + hydrogen atom, [H] | 3.793 |
| C-H | CC(=O)CSS[CH]C1CCC1 + hydrogen atom, [H] | 4.115 |
| C-H | CC(=O)CSSC[C]1CCC1 + hydrogen atom, [H] | 4.177 |
| C-H | CC(=O)CSSCC1[CH]CC1 + hydrogen atom, [H] | 4.382 |
| C-H | CC(=O)CSSCC1C[CH]C1 + hydrogen atom, [H] | 4.340 |

NCN1CCN(C(=O)O)CC1

| bond | radicals formed | enthalpy of homolysis (eV) |
| --- | --- | --- |
| C-N | amino radical, [NH2] + [CH2]N1CCN(C(=O)O)CC1 | 3.515 |
| C-N | [CH2]N + O=C(O)N1CC[N]CC1 | 3.346 |
| C-N | NCN1CC[N]CC1 + O=[C]O | 4.234 |
| C-O | NCN1CCN([C]=O)CC1 + hydroxyl radical, [OH] | 4.678 |
| N-H | [NH]CN1CCN(C(=O)O)CC1 + hydrogen atom, [H] | 4.359 |
| C-H | N[CH]N1CCN(C(=O)O)CC1 + hydrogen atom, [H] | 4.007 |
| C-H | NCN1[CH]CN(C(=O)O)CC1 + hydrogen atom, [H] | 4.060 |
| C-H | NCN1C[CH]N(C(=O)O)CC1 + hydrogen atom, [H] | 4.140 |
| O-H | NCN1CCN(C([O])=O)CC1 + hydrogen atom, [H] | 4.687 |

FN1CCN(Br)CC1

| bond | radicals formed | enthalpy of homolysis (eV) |
| --- | --- | --- |
| F-N | fluorine atom, [F] + BrN1CC[N]CC1 | 3.085 |
| Br-N | FN1CC[N]CC1 + bromine atom, [Br] | 2.058 |
| C-H | FN1[CH]CN(Br)CC1 + hydrogen atom, [H] | 4.218 |